Computed conformers (isolated molecules, atoms numbered as in the SMILES, hydrogens last, ±0.1 kcal/mol)

**N[C@@](O)(CCc1ccccc1)[N+](=O)[O-]**

conformer	shape	energy above the lowest (kcal/mol)
1	H15-N1-C2-O3 174°; N1-C2-O3-H17 -136°; N1-C2-C4-C5 176°; C2-C4-C5-C6 177°; C4-C5-C6-C7 86°; hydrogen bond O3-H···O13 1.92 Å	0.00
2	H15-N1-C2-O3 167°; N1-C2-O3-H17 -169°; N1-C2-C4-C5 -68°; C2-C4-C5-C6 -80°; C4-C5-C6-C7 112°	1.24
3	H15-N1-C2-O3 175°; N1-C2-O3-H17 -113°; N1-C2-C4-C5 -168°; C2-C4-C5-C6 -66°; C4-C5-C6-C7 114°; hydrogen bond O3-H···O14 1.87 Å	1.44
4	H15-N1-C2-O3 -67°; N1-C2-O3-H17 -52°; N1-C2-C4-C5 -76°; C2-C4-C5-C6 63°; C4-C5-C6-C7 68°	1.51
5	H15-N1-C2-O3 -58°; N1-C2-O3-H17 -61°; N1-C2-C4-C5 175°; C2-C4-C5-C6 -179°; C4-C5-C6-C7 89°	1.52

**COC(=O)n1nnc([C@@H](Cl)C(C)C)n1**

conformer	shape	energy above the lowest (kcal/mol)
1	C1-O2-C3-O4 0°; O2-C3-N5-N6 3°; N7-C8-C9-Cl10 -74°; C8-C9-C11-C12 57°	0.00
2	C1-O2-C3-O4 1°; O2-C3-N5-N6 -179°; N7-C8-C9-Cl10 -75°; C8-C9-C11-C12 58°	0.21
3	C1-O2-C3-O4 -1°; O2-C3-N5-N6 -179°; N7-C8-C9-Cl10 109°; C8-C9-C11-C12 57°	0.60
4	C1-O2-C3-O4 1°; O2-C3-N5-N6 3°; N7-C8-C9-Cl10 -58°; C8-C9-C11-C12 -63°	0.87
5	C1-O2-C3-O4 0°; O2-C3-N5-N6 2°; N7-C8-C9-Cl10 -54°; C8-C9-C11-C12 169°	1.02

**CCC/N=C(/COc1ccccc1)OC**

conformer	shape	energy above the lowest (kcal/mol)
1	C1-C2-C3-N4 63°; C2-C3-N4-C5 -172°; N4-C5-C6-O7 -126°; C5-C6-O7-C8 72°; C6-O7-C8-C9 179°	0.00
2	C1-C2-C3-N4 64°; C2-C3-N4-C5 -177°; N4-C5-C6-O7 127°; C5-C6-O7-C8 -72°; C6-O7-C8-C9 179°	0.23
3	C1-C2-C3-N4 -63°; C2-C3-N4-C5 -86°; N4-C5-C6-O7 -127°; C5-C6-O7-C8 72°; C6-O7-C8-C9 2°	0.40
4	C1-C2-C3-N4 -179°; C2-C3-N4-C5 178°; N4-C5-C6-O7 -115°; C5-C6-O7-C8 -175°; C6-O7-C8-C9 -4°	1.32
5	C1-C2-C3-N4 -179°; C2-C3-N4-C5 -177°; N4-C5-C6-O7 120°; C5-C6-O7-C8 176°; C6-O7-C8-C9 -175°	1.41

**CCC/N=C(\COc1ccccc1)OC**

conformer	shape	energy above the lowest (kcal/mol)
1	C1-C2-C3-N4 -180°; C2-C3-N4-C5 107°; N4-C5-C6-O7 -50°; C5-C6-O7-C8 -71°; C6-O7-C8-C9 -179°	0.00
2	C1-C2-C3-N4 -64°; C2-C3-N4-C5 153°; N4-C5-C6-O7 45°; C5-C6-O7-C8 65°; C6-O7-C8-C9 5°	0.43
3	C1-C2-C3-N4 64°; C2-C3-N4-C5 156°; N4-C5-C6-O7 44°; C5-C6-O7-C8 65°; C6-O7-C8-C9 -175°	0.60
4	C1-C2-C3-N4 179°; C2-C3-N4-C5 155°; N4-C5-C6-O7 44°; C5-C6-O7-C8 65°; C6-O7-C8-C9 -175°	0.68
5	C1-C2-C3-N4 -179°; C2-C3-N4-C5 -107°; N4-C5-C6-O7 62°; C5-C6-O7-C8 -177°; C6-O7-C8-C9 177°	1.15